# Computed tautomers (gas phase, 298.15 K, ±1.9 kJ/mol)

| tautomer A | tautomer B | ΔH (A to B) (kJ/mol) | ΔG (A to B) (kJ/mol) |
| --- | --- | --- | --- |
| CC(=O)OC1CCC(Br)C1 | C=C(O)OC1CCC(Br)C1 | 107 | 111 |